## Geometry and vibrations (computed, isolated molecules, Å, at the energy minimum)

### CSCC(=O)/C=C\Br, C5H7BrOS

15
CSCC(=O)/C=C\Br C5H7BrOS
S 1.51 -0.72 -0.39
H -3.14 -1.77 -0.21
H 2.58 0.55 -2.05
C 0.59 -0.04 1.01
H 0.37 -0.87 1.68
Br -1.12 -2.88 0.70
O -0.67 1.84 0.34
C 2.05 0.82 -1.14
H 1.21 1.45 -1.39
H -2.63 0.51 -0.30
C -0.65 0.63 0.49
C -1.86 -0.14 0.09
C -2.17 -1.44 0.13
H 1.19 0.71 1.53
H 2.73 1.36 -0.48

Harmonic vibrations (cm^-1): 47, 63, 82, 141, 156, 179, 271, 316, 338, 486, 602, 638, 649, 711, 745, 815, 849, 899, 970, 985, 1016, 1132, 1213, 1238, 1309, 1360, 1365, 1460, 1474, 1490, 1636, 1709, 3048, 3084, 3140, 3151, 3160, 3166, 3217
Zero-point energy: 2.995 eV
Entropy at 298.15 K (vibrations below 60 cm^-1 counted as 60): 419.1 J/(mol K)
Rotational constants (GHz): 1.858, 0.718, 0.562

### C[C@H](COc1ccccc1)OC(=O)CBr, C11H13BrO3

28
C[C@H](COc1ccccc1)OC(=O)CBr C11H13BrO3
H -4.83 -0.54 0.41
C -2.84 -0.23 -0.29
H 3.31 2.13 3.30
C 0.96 0.47 1.48
O -2.43 0.28 0.71
C -4.29 -0.56 -0.53
H 4.80 0.92 1.73
H -0.60 0.72 -0.76
C -0.20 -0.14 -2.70
C 1.81 -0.21 0.61
C 0.01 -1.33 -0.49
O -2.10 -0.58 -1.34
C -0.69 -0.24 -1.28
Br -5.07 0.79 -1.67
H -0.11 0.37 1.42
C 1.52 1.31 2.45
H -4.41 -1.51 -1.05
C 2.89 1.48 2.55
H -0.45 -1.46 0.49
H 0.87 0.08 -2.69
H -0.36 -1.08 -3.22
H 3.83 -0.58 0.01
H -0.72 0.66 -3.23
C 3.73 0.80 1.66
C 3.19 -0.04 0.70
O 1.40 -1.07 -0.37
H -0.07 -2.27 -1.03
H 0.86 1.83 3.12

Harmonic vibrations (cm^-1): 19, 30, 44, 59, 73, 102, 136, 191, 194, 226, 264, 299, 334, 371, 422, 435, 458, 517, 538, 561, 585, 624, 693, 707, 766, 788, 798, 846, 853, 904, 916, 933, 946, 985, 1000, 1002, 1014, 1046, 1093, 1097, 1108, 1138, 1170, 1182, 1196, 1205, 1243, 1255, 1303, 1321, 1344, 1360, 1367, 1387, 1421, 1429, 1472, 1492, 1498, 1504, 1521, 1535, 1638, 1651, 1789, 3052, 3056, 3097, 3115, 3125, 3136, 3145, 3184, 3191, 3203, 3208, 3210, 3214
Zero-point energy: 6.096 eV
Entropy at 298.15 K (vibrations below 60 cm^-1 counted as 60): 521.6 J/(mol K)
Rotational constants (GHz): 1.138, 0.166, 0.154